A distorted molecule: calculated positions (nm) and forces (kJ/mol/nm, ±9); atoms in the order of the SMILES, hydrogens last

## O=C(C[C@H]1CO1)Oc1ccccc1

Energy above the relaxed shape: 37.1 kJ/mol

O1: at (0.1647, 0.0189, 0.0234); force (-3, 7, 4)
C2: at (0.0936, 0.0704, -0.0584); force (18, -13, -27)
C3: at (0.1372, 0.1151, -0.1954); force (24, -5, 17)
C4: at (0.1625, -0.0038, -0.2851); force (5, 6, 24)
C5: at (0.2216, -0.1286, -0.2377); force (4, 6, 14)
O6: at (0.0804, -0.1183, -0.2628); force (-14, 2, -3)
O7: at (-0.0383, 0.0947, -0.0398); force (9, -33, -53)
C8: at (-0.0941, 0.0456, 0.0784); force (186, 82, -355)
C9: at (-0.1258, -0.0890, 0.0872); force (-12, -14, -10)
C10: at (-0.1874, -0.1355, 0.2028); force (-57, -452, -61)
C11: at (-0.2163, -0.0480, 0.3071); force (-199, -2265, -606)
C12: at (-0.1814, 0.0799, 0.2878); force (-1344, 4148, 4908)
C13: at (-0.1217, 0.1344, 0.1808); force (927, -77, -2136)
H14: at (0.2291, 0.1728, -0.1850); force (-5, -5, -8)
H15: at (0.0603, 0.1782, -0.2392); force (-11, 9, -12)
H16: at (0.1754, 0.0214, -0.3897); force (1, -4, -10)
H17: at (0.2753, -0.1908, -0.3080); force (-1, -5, -6)
H18: at (0.2482, -0.1380, -0.1334); force (-1, 0, -8)
H19: at (-0.1023, -0.1546, 0.0046); force (0, 3, 13)
H20: at (-0.2127, -0.2401, 0.2113); force (12, -42, -48)
H21: at (-0.2643, -0.0846, 0.3966); force (43, 199, 0)
H22: at (-0.2060, 0.1549, 0.3767); force (501, -1529, -1819)
H23: at (-0.0954, 0.2385, 0.1697); force (-82, -19, 178)